Enthalpies of isomers of C8H7F3N2 (calculated, isolated molecules, 298.15 K, ±0.02 eV):

| isomer | enthalpy above the lowest of these (eV) |
| --- | --- |
| C=C(C)c1nccc(C(F)(F)F)n1 | 0.000 |
| FC(F)(F)c1ncc(C2CC2)cn1 | 0.606 |